# Conformers, calculated (isolated molecules, atoms numbered as in the SMILES, hydrogens last, from a machine-learned potential, ±0.4 kJ/mol)

## OB(O)[C@H]1CC[C@H]2O[C@@H](C#Cc3cncc4ccccc34)C[C@H]2C1

conformer,shape,relative energy (kJ/mol)
1,H25-O1-B2-O3 0°; O1-B2-O3-H26 180°; O1-B2-C4-C5 -14°,0.0
2,H25-O1-B2-O3 0°; O1-B2-O3-H26 0°; O1-B2-C4-C5 -9°,9.9
3,H25-O1-B2-O3 180°; O1-B2-O3-H26 180°; O1-B2-C4-C5 -114°,11.1
4,H25-O1-B2-O3 179°; O1-B2-O3-H26 -179°; O1-B2-C4-C5 44°,11.1
5,H25-O1-B2-O3 -1°; O1-B2-O3-H26 1°; O1-B2-C4-C5 -102°,13.0

## OB(O)[C@H]1CC[C@@H]2O[C@H](C#Cc3cncc4ccccc34)C[C@H]2C1

conformer,shape,relative energy (kJ/mol)
1,H25-O1-B2-O3 0°; O1-B2-O3-H26 -179°; O1-B2-C4-C5 -105°; B2 on C4 equatorial; O8 on C7 equatorial; C22 on C23 equatorial,0.0
2,H25-O1-B2-O3 180°; O1-B2-O3-H26 -180°; O1-B2-C4-C5 1°; B2 on C4 equatorial; O8 on C7 equatorial; C22 on C23 equatorial,9.0
3,H25-O1-B2-O3 -180°; O1-B2-O3-H26 180°; O1-B2-C4-C5 -178°; B2 on C4 equatorial; O8 on C7 equatorial; C22 on C23 equatorial,9.1
4,H25-O1-B2-O3 -180°; O1-B2-O3-H26 -180°; O1-B2-C4-C5 -125°; B2 on C4 equatorial; O8 on C7 equatorial; C22 on C23 equatorial,9.5
5,H25-O1-B2-O3 0°; O1-B2-O3-H26 0°; O1-B2-C4-C5 -176°; B2 on C4 equatorial; O8 on C7 equatorial; C22 on C23 equatorial,10.4

## c1nc2c(o1)CCCCC2

conformer,shape,relative energy (kJ/mol)
1,differs in other angles,0.0
2,differs in other angles,6.2

## COc1ccc([C@](O)(CC#N)OC)cc1

conformer,shape,relative energy (kJ/mol)
1,C1-O2-C3-C4 179°; C5-C6-C7-O8 -167°; C6-C7-O8-H21 -176°; C6-C7-C9-C10 173°; C6-C7-O12-C13 -62°,0.0
2,C1-O2-C3-C4 -180°; C5-C6-C7-O8 17°; C6-C7-O8-H21 -176°; C6-C7-C9-C10 174°; C6-C7-O12-C13 -64°,0.7
3,C1-O2-C3-C4 -178°; C5-C6-C7-O8 -148°; C6-C7-O8-H21 52°; C6-C7-C9-C10 -66°; C6-C7-O12-C13 175°,6.6
4,C1-O2-C3-C4 -178°; C5-C6-C7-O8 -153°; C6-C7-O8-H21 34°; C6-C7-C9-C10 58°; C6-C7-O12-C13 -72°,7.4
5,C1-O2-C3-C4 178°; C5-C6-C7-O8 30°; C6-C7-O8-H21 34°; C6-C7-C9-C10 57°; C6-C7-O12-C13 -71°,8.6

## N#Cc1nccc(C(=O)O)n1

conformer,shape,relative energy (kJ/mol)
1,C6-C7-C8-O9 0°; C7-C8-O10-H14 0°; hydrogen bond O10-H···N11 2.04 Å,0.0
2,C6-C7-C8-O9 0°; C7-C8-O10-H14 180°,9.1
3,C6-C7-C8-O9 179°; C7-C8-O10-H14 180°,15.3

## CCC[C@H](C=O)B(O)O

conformer,shape,relative energy (kJ/mol)
1,C1-C2-C3-C4 -180°; C2-C3-C4-C5 68°; C3-C4-C5-O6 -154°; C3-C4-B7-O8 -36°; C4-B7-O8-H19 -178°; hydrogen bond O9-H···O6 1.90 Å,0.0
2,C1-C2-C3-C4 180°; C2-C3-C4-C5 -165°; C3-C4-C5-O6 -101°; C3-C4-B7-O8 -79°; C4-B7-O8-H19 180°; hydrogen bond O9-H···O6 1.90 Å,6.0
3,C1-C2-C3-C4 -179°; C2-C3-C4-C5 -65°; C3-C4-C5-O6 -69°; C3-C4-B7-O8 -90°; C4-B7-O8-H19 176°; hydrogen bond O9-H···O6 2.00 Å,6.1
4,C1-C2-C3-C4 -179°; C2-C3-C4-C5 -166°; C3-C4-C5-O6 -11°; C3-C4-B7-O8 -168°; C4-B7-O8-H19 -178°,27.1